**Conformers, computed (gas phase, atoms numbered as in the SMILES, hydrogens last, from a machine-learned potential, ±0.1 kcal/mol)**

C[C@@]1(Cl)CC[C@H](C(N)=O)[C@](NCCO)(C(=O)CO)C1:

conformer: shape, energy above the lowest (kcal/mol)
- 1: C5-C6-C7-N8 1°; C6-C7-N8-H28 -173°; C6-C10-N11-C12 70°; C10-N11-C12-C13 -143°; N11-C12-C13-O14 78°; C1 on C2 equatorial; Cl3 on C2 axial; C7 on C6 equatorial; N11 on C10 equatorial; C15 on C10 axial; hydrogen bond N11-H···O9 2.04 Å; hydrogen bond O14-H···O9 1.91 Å; hydrogen bond O18-H···N11 1.95 Å, 0.00
- 2: C5-C6-C7-N8 -173°; C6-C7-N8-H28 19°; C6-C10-N11-C12 60°; C10-N11-C12-C13 170°; N11-C12-C13-O14 -63°; C1 on C2 equatorial; Cl3 on C2 axial; C7 on C6 equatorial; N11 on C10 equatorial; C15 on C10 axial; hydrogen bond N8-H···N11 1.97 Å; hydrogen bond O18-H···O16 1.99 Å, 3.59
- 3: C5-C6-C7-N8 -54°; C6-C7-N8-H28 -17°; C6-C10-N11-C12 -71°; C10-N11-C12-C13 -159°; N11-C12-C13-O14 -178°; C1 on C2 equatorial; Cl3 on C2 axial; C7 on C6 equatorial; N11 on C10 equatorial; C15 on C10 axial; hydrogen bond N8-H···O16 1.98 Å; hydrogen bond O18-H···O16 2.02 Å, 5.61
- 4: C5-C6-C7-N8 146°; C6-C7-N8-H28 172°; C6-C10-N11-C12 -98°; C10-N11-C12-C13 167°; N11-C12-C13-O14 -68°; C1 on C2 equatorial; Cl3 on C2 axial; C7 on C6 equatorial; N11 on C10 equatorial; C15 on C10 axial; hydrogen bond N8-H···O14 2.16 Å; hydrogen bond O18-H···O16 1.98 Å, 5.73
- 5: C5-C6-C7-N8 15°; C6-C7-N8-H28 -27°; C6-C10-N11-C12 164°; C10-N11-C12-C13 178°; N11-C12-C13-O14 -180°; C1 on C2 equatorial; Cl3 on C2 axial; C7 on C6 equatorial; N11 on C10 equatorial; C15 on C10 axial; hydrogen bond N11-H···O9 1.98 Å; hydrogen bond O18-H···O16 1.99 Å, 6.61

C[C@@]1(Cl)CC[C@@H](Oc2ccccc2)C[C@@]1(O)C#N:

- 1: C5-C6-O7-C8 -162°; C6-O7-C8-C9 4°; C14-C15-O16-H34 -174°; C1 on C2 axial; Cl3 on C2 equatorial; O7 on C6 equatorial; O16 on C15 axial; C17 on C15 equatorial, 0.00
- 2: C5-C6-O7-C8 -80°; C6-O7-C8-C9 178°; C14-C15-O16-H34 -175°; C1 on C2 axial; Cl3 on C2 equatorial; O7 on C6 equatorial; O16 on C15 axial; C17 on C15 equatorial, 0.42